# Conformers, calculated (gas phase, atoms numbered as in the SMILES, hydrogens last, from a machine-learned potential, ±0.1 kcal/mol)

## C#C/N=C\C=C\OC

conformer: shape | energy above the lowest (kcal/mol)
1: N3-C4-C5-C6 -180°; C5-C6-O7-C8 0° | 0.00
2: N3-C4-C5-C6 180°; C5-C6-O7-C8 -177° | 2.56
3: N3-C4-C5-C6 1°; C5-C6-O7-C8 0° | 3.62

## C#C/N=C/C=C/S

1: N3-C4-C5-C6 180°; C5-C6-S7-H12 0° | 0.00
2: N3-C4-C5-C6 180°; C5-C6-S7-H12 -180° | 0.43
3: N3-C4-C5-C6 0°; C5-C6-S7-H12 0° | 2.10

## C#C/N=C\C=C/S

1: N3-C4-C5-C6 180°; C5-C6-S7-H12 179° | 0.00
2: N3-C4-C5-C6 -179°; C5-C6-S7-H12 -1° | 0.65
3: N3-C4-C5-C6 50°; C5-C6-S7-H12 -2° | 3.85